# Calculated conformers of OCOc1nnc(F)s1 (gas phase, atoms numbered as in the SMILES, hydrogens last, from a machine-learned potential, ±0.1 kcal/mol)

conformer: shape | relative energy (kcal/mol)
- 1: H10-O1-C2-O3 -74°; O1-C2-O3-C4 66°; C2-O3-C4-N5 -4°; hydrogen bond O1-H···N5 2.19 Å | 0.00
- 2: H10-O1-C2-O3 73°; O1-C2-O3-C4 179°; C2-O3-C4-N5 0° | 3.92
- 3: H10-O1-C2-O3 70°; O1-C2-O3-C4 78°; C2-O3-C4-N5 12° | 4.15
- 4: H10-O1-C2-O3 69°; O1-C2-O3-C4 71°; C2-O3-C4-N5 146° | 5.61